Calculated positions (Å) and forces (meV/Å, ±9), distorted molecules. Atoms in the order of the SMILES, hydrogens last

**CCC/N=C(\CC)OC**

Energy above the relaxed shape: 2587 meV

atom x y z Fx Fy Fz
C1 -2.272 0.753 -1.351 -3469 -1793 417
C2 -2.174 1.165 0.082 2146 2161 -1108
C3 -1.170 0.476 0.939 3257 -3120 -3922
N4 0.259 0.707 0.300 -6353 6601 4134
C5 0.934 -0.153 -0.137 629 -6669 -1145
C6 0.590 -1.630 -0.148 7729 265 -1756
C7 1.120 -2.219 1.107 -2814 -1694 4364
O8 2.171 -0.001 -0.484 3067 2413 -1880
C9 2.583 1.441 -0.635 -2124 -1062 2162
H10 -2.489 -0.365 -1.389 -506 1281 -126
H11 -3.031 1.379 -1.916 713 -1071 703
H12 -1.405 0.772 -1.871 3015 724 -1368
H13 -3.052 1.069 0.590 -2829 -206 1033
H14 -1.941 2.271 0.065 -69 -1001 374
H15 -1.192 0.902 1.878 377 586 2038
H16 -1.258 -0.698 0.961 -553 2297 295
H17 -0.333 -1.906 -0.309 -4853 -960 -798
H18 1.267 -2.123 -0.998 -1595 1077 1376
H19 0.852 -3.333 1.156 724 1355 -160
H20 0.458 -1.813 2.053 1433 -720 -2105
H21 2.134 -2.074 1.471 100 164 -848
H22 3.538 1.375 -0.997 2359 -236 -914
H23 1.942 1.953 -1.369 33 -186 752
H24 2.615 1.885 0.408 -420 -205 -1518

**CC(=O)OCC(=O)CN**

Energy above the relaxed shape: 295 meV

atom x y z Fx Fy Fz
C1 0.481 -0.704 -3.176 -914 193 120
C2 0.638 -0.031 -1.839 -2119 -618 -2199
O3 1.630 -0.008 -1.222 2227 376 1794
O4 -0.542 0.517 -1.428 315 -638 -2136
C5 -0.496 1.064 -0.198 688 1673 2602
C6 -0.428 -0.012 0.880 146 -501 -24
O7 -0.565 -1.187 0.636 -158 -32 -499
C8 -0.144 0.420 2.275 -894 1470 1096
N9 -0.231 -0.584 3.305 -356 196 232
H10 -0.110 -0.111 -3.868 -85 85 129
H11 -0.050 -1.639 -3.019 -86 -75 55
H12 1.420 -0.921 -3.625 800 -75 -69
H13 0.413 1.765 -0.035 -1477 -950 -352
H14 -1.441 1.621 -0.050 580 -72 -40
H15 -0.835 1.268 2.557 528 -728 -380
H16 0.836 0.885 2.300 314 -5 -66
H17 0.386 -1.339 3.099 498 -464 -183
H18 -1.151 -1.007 3.326 -8 164 -82

**O=C(C[SiH3])SCCCO**

Energy above the relaxed shape: 444 meV

atom x y z Fx Fy Fz
O1 0.766 -0.467 0.676 9908 2356 -374
C2 -0.324 -0.712 0.714 -8799 -2359 353
C3 -0.832 -2.122 0.875 -359 -262 33
Si4 0.584 -3.350 1.063 -91 -25 -10
S5 -1.602 0.495 0.597 -737 352 -32
C6 -0.654 2.029 0.457 -28 -52 -16
C7 -0.414 2.484 -0.976 -17 40 0
C8 0.518 1.577 -1.761 -78 -11 -13
O9 1.812 1.522 -1.195 36 -77 71
H10 -1.503 -2.164 1.736 -14 -28 -12
H11 -1.444 -2.374 0.006 -10 -20 18
H12 1.425 -3.349 -0.145 14 8 7
H13 1.387 -3.025 2.253 19 9 5
H14 -0.017 -4.687 1.234 17 -7 0
H15 0.284 1.873 0.987 26 35 16
H16 -1.236 2.768 1.006 37 -17 -8
H17 0.028 3.482 -0.940 4 -2 -7
H18 -1.368 2.565 -1.502 21 -13 18
H19 0.633 1.968 -2.770 13 2 -3
H20 0.087 0.574 -1.846 5 17 -3
H21 1.774 0.892 -0.467 34 52 -44

**O=[N+]([O-])[C@H](c1ccccc1)c1ccncc1**

Energy above the relaxed shape: 695 meV

atom x y z Fx Fy Fz
O1 1.741 0.949 2.716 18 -28 14
N2 1.120 0.140 2.043 -28 84 34
O3 0.739 -0.953 2.423 8 -1 7
C4 0.790 0.543 0.618 127 -32 182
C5 -0.692 0.777 0.512 -13 -29 22
C6 -1.597 -0.284 0.582 -9 10 0
C7 -2.960 -0.038 0.498 28 33 4
C8 -3.429 1.264 0.335 -5 -31 7
C9 -2.532 2.320 0.260 19 -11 -5
C10 -1.165 2.076 0.352 -6 27 1
C11 1.361 -0.481 -0.337 -1841 536 -1626
C12 0.673 -0.621 -1.618 9565 -5450 3001
C13 1.384 -1.571 -2.469 -1758 1500 380
N14 2.497 -2.253 -2.196 -385 368 190
C15 3.046 -2.048 -0.996 34 28 86
C16 2.528 -1.180 -0.044 -260 -30 -429
H17 1.318 1.487 0.497 -3 24 8
H18 -1.230 -1.293 0.710 0 1 5
H19 -3.657 -0.861 0.560 -13 -11 -4
H20 -4.491 1.450 0.271 -10 4 -7
H21 -2.891 3.332 0.135 2 6 0
H22 -0.463 2.898 0.301 0 -3 5
H23 -0.124 -0.168 -1.868 -5541 3138 -1732
H24 0.945 -1.744 -3.442 119 -159 -140
H25 3.948 -2.607 -0.784 5 -7 -5
H26 3.029 -1.071 0.908 -54 37 3

**CP(C)[SiH2]CBr**

Energy above the relaxed shape: 1826 meV

atom x y z Fx Fy Fz
C1 -0.202 1.303 -1.457 3532 -5591 -3637
P2 -0.891 0.652 0.010 -1285 981 2294
C3 -0.150 1.915 1.202 -4541 1883 295
Si4 0.345 -0.973 0.710 391 -1454 -1298
C5 -0.153 -2.622 -0.173 768 -486 6695
Br6 -0.163 -2.473 -1.932 90 -112 -3610
H7 0.949 1.309 -1.573 -1789 564 514
H8 -0.470 0.491 -2.348 429 1962 2113
H9 -0.697 2.131 -1.723 -1365 3371 -927
H10 -0.718 2.973 0.987 1659 -2410 287
H11 0.873 2.013 1.197 2414 375 -454
H12 -0.443 1.715 2.244 -21 -204 -330
H13 1.678 -0.752 0.205 939 222 88
H14 0.293 -1.128 2.157 -95 2 371
H15 -1.135 -2.781 0.287 -219 -306 -658
H16 0.496 -3.437 0.372 -908 1202 -1743

**C#CC[C@H](C=C)S/C=C\[SiH3]**

Energy above the relaxed shape: 171 meV

atom x y z Fx Fy Fz
C1 3.700 0.733 1.680 -1741 -708 -582
C2 2.636 0.291 1.259 1754 647 464
C3 1.407 -0.233 0.650 594 -153 681
C4 1.090 0.439 -0.661 -976 593 -586
C5 0.738 1.908 -0.599 -155 -500 1849
C6 0.548 2.576 0.561 129 -556 -842
S7 -0.283 -0.493 -1.500 -65 458 502
C8 -1.609 -0.163 -0.372 180 1130 76
C9 -2.618 -1.025 -0.208 -171 -590 52
Si10 -2.684 -2.759 -0.929 -80 619 -1033
H11 4.601 1.119 2.090 -3 -8 -18
H12 1.538 -1.299 0.458 -34 7 83
H13 0.601 -0.134 1.383 -123 1 -292
H14 1.902 0.332 -1.366 338 -246 -113
H15 0.558 2.395 -1.532 38 228 -464
H16 0.262 3.604 0.504 -111 465 100
H17 0.669 2.153 1.557 64 -24 -385
H18 -1.625 0.861 0.104 184 -1188 -574
H19 -3.444 -0.712 0.422 17 108 0
H20 -2.647 -2.715 -2.456 -20 -20 806
H21 -1.553 -3.549 -0.476 334 -227 171
H22 -3.936 -3.408 -0.529 -153 -39 105

**CS(=O)(=O)/C=C/c1cccc(Cl)c1**

Energy above the relaxed shape: 990 meV

atom x y z Fx Fy Fz
C1 -0.746 2.068 -3.273 1713 639 1353
S2 -1.708 1.806 -1.815 -288 3553 4
O3 -2.659 0.805 -2.140 -808 -738 103
O4 -2.139 3.165 -1.379 869 -2870 -532
C5 -0.578 1.158 -0.648 -1604 -1001 -854
C6 -0.768 -0.104 -0.228 3504 2866 1788
C7 0.105 -0.674 0.834 -795 -1304 -145
C8 -0.214 -2.011 1.095 1020 -1018 237
C9 0.606 -2.700 1.994 636 -1997 1848
C10 1.634 -2.078 2.739 -1651 -603 -1469
C11 1.876 -0.751 2.449 903 -956 1497
Cl12 3.065 0.058 3.304 1491 818 963
C13 1.191 -0.063 1.553 -3751 143 -3757
H14 0.095 2.744 -3.045 -464 -138 91
H15 -1.329 2.517 -4.017 -1141 569 -887
H16 -0.316 1.166 -3.617 144 -1113 -297
H17 0.151 1.835 -0.338 1038 874 669
H18 -1.493 -0.672 -0.666 -1883 -1539 -850
H19 -0.946 -2.618 0.534 257 870 341
H20 0.490 -3.815 2.256 -221 1868 -798
H21 2.203 -2.617 3.463 252 -149 252
H22 1.374 0.904 1.185 779 1224 440

**COC[C@H]1NC(=O)[C@H]1N**

Energy above the relaxed shape: 653 meV

atom x y z Fx Fy Fz
C1 -0.315 -2.315 1.178 -1063 2429 2317
O2 0.027 -0.980 0.778 309 72 105
C3 -1.123 -0.142 0.499 1970 -2566 -2547
C4 -0.622 1.143 -0.047 -764 1018 379
N5 0.403 1.787 0.709 1410 801 -316
C6 1.424 1.637 -0.241 -553 -1067 2196
O7 2.615 1.722 -0.112 -59 299 -658
C8 0.371 1.108 -1.223 -234 1617 -2081
N9 0.512 -0.130 -1.921 453 -164 437
H10 -0.967 -2.194 2.129 849 -689 -1437
H11 -0.847 -2.730 0.388 -1199 -1160 -1175
H12 0.548 -2.910 1.405 579 159 53
H13 -1.698 -0.626 -0.316 13 128 295
H14 -1.717 -0.119 1.341 -1315 617 1961
H15 -1.484 1.806 -0.158 -109 -97 -392
H16 0.495 1.864 1.691 107 130 788
H17 0.207 1.987 -1.937 -225 -1336 633
H18 1.104 0.015 -2.741 -68 -475 609
H19 0.904 -0.785 -1.217 -100 285 -1168